# Calculated vibrations (isolated molecules, harmonic)

## C[S@@](=O)C[SiH2]CN, C3H11NOSSi

Harmonic vibrations (cm^-1): 35, 122, 125, 150, 165, 223, 254, 295, 355, 367, 371, 514, 596, 653, 691, 716, 758, 770, 828, 887, 950, 954, 966, 973, 1070, 1072, 1100, 1124, 1157, 1287, 1332, 1369, 1401, 1454, 1469, 1472, 1667, 2233, 2247, 3008, 3032, 3042, 3070, 3102, 3150, 3157, 3477, 3570
Zero-point energy: 376 kJ/mol
Entropy at 298.15 K (vibrations below 60 cm^-1 counted as 60): 408.0 J/(mol K)
Rotational constants (GHz): 2.923, 1.153, 0.967

## CC(=O)O[C@@H]1CCCCC1=O, C8H12O3

Harmonic vibrations (cm^-1): 57, 75, 82, 103, 135, 196, 290, 304, 317, 364, 422, 450, 507, 583, 610, 674, 681, 762, 844, 870, 894, 926, 936, 981, 1023, 1058, 1071, 1088, 1098, 1131, 1147, 1170, 1246, 1264, 1275, 1285, 1330, 1350, 1359, 1375, 1388, 1401, 1417, 1479, 1480, 1488, 1497, 1499, 1512, 1790, 1811, 3028, 3034, 3041, 3043, 3056, 3067, 3091, 3095, 3103, 3125, 3143, 3183
Zero-point energy: 509 kJ/mol
Entropy at 298.15 K (vibrations below 60 cm^-1 counted as 60): 431.1 J/(mol K)
Rotational constants (GHz): 2.321, 0.731, 0.638

## CN(C)[N@@]1C[C@@H]1[SiH3], C4H12N2Si

Harmonic vibrations (cm^-1): 89, 118, 131, 178, 255, 270, 298, 333, 394, 463, 514, 614, 646, 747, 779, 868, 932, 941, 963, 967, 982, 1021, 1048, 1084, 1116, 1128, 1162, 1203, 1228, 1260, 1266, 1335, 1434, 1459, 1484, 1488, 1499, 1502, 1520, 2246, 2252, 2264, 2988, 2992, 3093, 3095, 3130, 3132, 3133, 3136, 3228
Zero-point energy: 415 kJ/mol
Entropy at 298.15 K (vibrations below 60 cm^-1 counted as 60): 383.4 J/(mol K)
Rotational constants (GHz): 4.445, 1.249, 1.065

## CN(C)[N@@]1C[C@H]1[SiH3], C4H12N2Si

Harmonic vibrations (cm^-1): 95, 154, 197, 226, 246, 275, 303, 371, 395, 505, 531, 597, 680, 739, 751, 866, 936, 949, 961, 975, 979, 1015, 1047, 1087, 1115, 1126, 1166, 1206, 1242, 1260, 1271, 1313, 1434, 1461, 1485, 1494, 1500, 1502, 1521, 2229, 2261, 2266, 2992, 3001, 3099, 3103, 3128, 3140, 3145, 3152, 3227
Zero-point energy: 417 kJ/mol
Entropy at 298.15 K (vibrations below 60 cm^-1 counted as 60): 373.5 J/(mol K)
Rotational constants (GHz): 3.210, 1.685, 1.376

## C#CC(=C)CO/C=C\C(F)(F)F, C8H7F3O

Harmonic vibrations (cm^-1): 28, 32, 44, 84, 106, 158, 254, 277, 303, 315, 344, 470, 483, 510, 534, 548, 603, 628, 634, 666, 718, 752, 779, 841, 857, 945, 950, 964, 996, 1065, 1148, 1178, 1200, 1257, 1268, 1282, 1336, 1407, 1442, 1459, 1503, 1672, 1726, 2159, 3032, 3113, 3163, 3168, 3252, 3268, 3461
Zero-point energy: 349 kJ/mol
Entropy at 298.15 K (vibrations below 60 cm^-1 counted as 60): 458.0 J/(mol K)
Rotational constants (GHz): 2.764, 0.390, 0.375

## CS[C@@H](/C=N\O)O[C@H](N)n1nnnc1OCCO, C7H14N6O4S

Harmonic vibrations (cm^-1): 20, 26, 29, 44, 57, 64, 76, 111, 125, 142, 156, 173, 191, 201, 214, 228, 269, 294, 307, 325, 379, 388, 414, 427, 502, 540, 548, 562, 603, 690, 701, 719, 734, 746, 772, 782, 873, 886, 889, 912, 934, 983, 985, 990, 1002, 1043, 1079, 1109, 1113, 1133, 1141, 1150, 1185, 1228, 1246, 1258, 1303, 1309, 1315, 1334, 1349, 1357, 1387, 1394, 1401, 1414, 1434, 1452, 1478, 1481, 1496, 1498, 1510, 1606, 1665, 1710, 3051, 3051, 3080, 3083, 3085, 3115, 3146, 3152, 3158, 3201, 3520, 3613, 3840, 3842
Zero-point energy: 649 kJ/mol
Entropy at 298.15 K (vibrations below 60 cm^-1 counted as 60): 608.8 J/(mol K)
Rotational constants (GHz): 0.468, 0.263, 0.238